# Computed acidities (gas phase, 298.15 K, ±2 kJ/mol)

## C#CCC(=O)Nc1ccccc1

ion formed	atom	deprotonation enthalpy (kJ/mol)
C#CCC(=O)[N-]c1ccccc1	N	1451
C#C[CH-]C(=O)Nc1ccccc1	C	1457
[C-]#CCC(=O)Nc1ccccc1	C	1516

## CS(=O)(=O)c1cccc(NCC2CC2)c1

ion formed	atom	deprotonation enthalpy (kJ/mol)
CS(=O)(=O)c1cccc([N-]CC2CC2)c1	N	1472
[CH2-]S(=O)(=O)c1cccc(NCC2CC2)c1	C	1531

## COC(=O)c1nc(O)cc(OC(C)=O)n1

ion formed	atom	deprotonation enthalpy (kJ/mol)
COC(=O)c1nc([O-])cc(OC(C)=O)n1	O	1363
[CH2-]C(=O)Oc1cc(O)nc(C(=O)OC)n1	C	1463

## CC(=O)CCC=Cc1cccs1

ion formed	atom	deprotonation enthalpy (kJ/mol)
CC(=O)[CH-]CC=Cc1cccs1	C	1510
[CH2-]C(=O)CCC=Cc1cccs1	C	1520

## COC(=O)c1ccc(CN)o1

ion formed	atom	deprotonation enthalpy (kJ/mol)
COC(=O)c1ccc(C[NH-])o1	N	1611

## CS(=O)(=O)CPc1cccs1

ion formed	atom	deprotonation enthalpy (kJ/mol)
CS(=O)(=O)[CH-]Pc1cccs1	C	1454
[CH2-]S(=O)(=O)CPc1cccs1	C	1514

## COCC1C=CC=CC1=O

ion formed	atom	deprotonation enthalpy (kJ/mol)
COC[c-]1ccccc1=O	C	1362

## C=CCC=CC(C=O)C1CC1

ion formed	atom	deprotonation enthalpy (kJ/mol)
C=CCC=C[C-](C=O)C1CC1	C	1444

## CN(C)C=CC=CN

ion formed	atom	deprotonation enthalpy (kJ/mol)
CN(C)C=CC=C[NH-]	N	1541

## C=Cc1ccc2c(C(F)(F)F)c[nH]c2c1

ion formed	atom	deprotonation enthalpy (kJ/mol)
C=Cc1ccc2c(C(F)(F)F)c[n-]c2c1	N	1399

## CN(C)CNS(=O)(=O)CC#N

ion formed	atom	deprotonation enthalpy (kJ/mol)
CN(C)C[N-]S(=O)(=O)CC#N	N	1396
CN(C)CNS(=O)(=O)[CH-]C#N	C	1422